Computed conformers (isolated molecules, atoms numbered as in the SMILES, hydrogens last, ±0.004 eV)

CCO[C@@]12CCC[C@H](C(F)F)C[C@@H]1CCN2:

| conformer | shape | energy above the lowest (eV) |
| --- | --- | --- |
| 1 | C1-C2-O3-C4 170°; C2-O3-C4-C5 56°; C7-C8-C9-F10 173° | 0.000 |
| 2 | C1-C2-O3-C4 168°; C2-O3-C4-C5 56°; C7-C8-C9-F10 57° | 0.006 |
| 3 | C1-C2-O3-C4 178°; C2-O3-C4-C5 63°; C7-C8-C9-F10 58° | 0.090 |
| 4 | C1-C2-O3-C4 -114°; C2-O3-C4-C5 171°; C7-C8-C9-F10 -61° | 0.126 |

CCO[C@@]12CCC[C@H](C(F)F)C[C@H]1CCN2:

| conformer | shape | energy above the lowest (eV) |
| --- | --- | --- |
| 1 | C1-C2-O3-C4 168°; C2-O3-C4-C5 60°; C7-C8-C9-F10 62° | 0.000 |
| 2 | C1-C2-O3-C4 -168°; C2-O3-C4-C5 168°; C7-C8-C9-F10 62° | 0.025 |
| 3 | C1-C2-O3-C4 166°; C2-O3-C4-C5 59°; C7-C8-C9-F10 169° | 0.038 |
| 4 | C1-C2-O3-C4 -169°; C2-O3-C4-C5 77°; C7-C8-C9-F10 53° | 0.050 |
| 5 | C1-C2-O3-C4 -116°; C2-O3-C4-C5 168°; C7-C8-C9-F10 62° | 0.076 |

CCO[C@@]12CCC[C@@H](/C=C/[C@@H]3CCCCN3)C[C@@H]1CCC2:

| conformer | shape | energy above the lowest (eV) |
| --- | --- | --- |
| 1 | C1-C2-O3-C4 178°; C2-O3-C4-C5 167°; C7-C8-C9-C10 -114°; C9-C10-C11-C12 111°; C10 on C11 equatorial | 0.000 |
| 2 | C1-C2-O3-C4 175°; C2-O3-C4-C5 60°; C7-C8-C9-C10 -111°; C9-C10-C11-C12 -3°; C10 on C11 equatorial | 0.049 |
| 3 | C1-C2-O3-C4 180°; C2-O3-C4-C5 64°; C7-C8-C9-C10 -115°; C9-C10-C11-C12 -120°; C10 on C11 equatorial | 0.063 |
| 4 | C1-C2-O3-C4 179°; C2-O3-C4-C5 167°; C7-C8-C9-C10 5°; C9-C10-C11-C12 143°; C10 on C11 axial | 0.127 |
| 5 | C1-C2-O3-C4 -166°; C2-O3-C4-C5 -57°; C7-C8-C9-C10 -119°; C9-C10-C11-C12 132°; C10 on C11 equatorial | 0.147 |

CCO[C@@]12CCC[C@@H](/C=C\[C@@H]3CCCCN3)C[C@H]1CCC2:

| conformer | shape | energy above the lowest (eV) |
| --- | --- | --- |
| 1 | C1-C2-O3-C4 -164°; C2-O3-C4-C5 66°; C7-C8-C9-C10 -109°; C9-C10-C11-C12 -170°; C10 on C11 equatorial | 0.000 |
| 2 | C1-C2-O3-C4 168°; C2-O3-C4-C5 54°; C7-C8-C9-C10 -123°; C9-C10-C11-C12 -160°; C10 on C11 equatorial | 0.031 |
| 3 | C1-C2-O3-C4 -167°; C2-O3-C4-C5 76°; C7-C8-C9-C10 82°; C9-C10-C11-C12 -126°; C10 on C11 equatorial | 0.056 |
| 4 | C1-C2-O3-C4 -172°; C2-O3-C4-C5 72°; C7-C8-C9-C10 -162°; C9-C10-C11-C12 171°; C10 on C11 equatorial | 0.110 |

CCO[C@@]12CCC[C@@H](OC)[C@H]1NCC2:

| conformer | shape | energy above the lowest (eV) |
| --- | --- | --- |
| 1 | C1-C2-O3-C4 -165°; C2-O3-C4-C5 75°; C7-C8-O9-C10 -82°; O3 on C4 axial; C14 on C4 equatorial; O9 on C8 axial; N12 on C11 equatorial | 0.000 |
| 2 | C1-C2-O3-C4 169°; C2-O3-C4-C5 54°; C7-C8-O9-C10 -174°; O3 on C4 axial; C14 on C4 equatorial; O9 on C8 axial; N12 on C11 equatorial | 0.030 |
| 3 | C1-C2-O3-C4 179°; C2-O3-C4-C5 179°; C7-C8-O9-C10 -150°; O3 on C4 axial; C14 on C4 equatorial; O9 on C8 axial; N12 on C11 equatorial | 0.122 |
| 4 | C1-C2-O3-C4 -64°; C2-O3-C4-C5 94°; C7-C8-O9-C10 -136°; O3 on C4 axial; C14 on C4 equatorial; O9 on C8 axial; N12 on C11 equatorial | 0.157 |

CCO[C@@]12CCC[C@H](OC)[C@@H]1NCC2:

| conformer | shape | energy above the lowest (eV) |
| --- | --- | --- |
| 1 | C1-C2-O3-C4 169°; C2-O3-C4-C5 54°; C7-C8-O9-C10 138°; O3 on C4 equatorial; C14 on C4 axial; O9 on C8 axial; N12 on C11 equatorial | 0.000 |
| 2 | C1-C2-O3-C4 168°; C2-O3-C4-C5 61°; C7-C8-O9-C10 175°; O3 on C4 axial; C14 on C4 equatorial; O9 on C8 equatorial; N12 on C11 axial | 0.019 |
| 3 | C1-C2-O3-C4 -166°; C2-O3-C4-C5 -170°; C7-C8-O9-C10 176°; O3 on C4 axial; C14 on C4 equatorial; O9 on C8 equatorial; N12 on C11 axial | 0.076 |
| 4 | C1-C2-O3-C4 174°; C2-O3-C4-C5 64°; C7-C8-O9-C10 69° | 0.111 |